Calculated torsional energies (gas phase, the rest relaxed at each angle, atoms numbered as in the SMILES, hydrogens last, machine-learned potential, ±0.1 kcal/mol)

**CC(=C=O)[N+](=O)[O-]**

C1-C2-N5-O6 angle (degrees): torsional energy (kcal/mol)
0: 0.0
60: 7.6
120: 7.5
180: 0.0
240: 7.5
300: 7.6

**CS[C@@H]1N[C@@H]1O**

C1-S2-C3-N4 angle (degrees): torsional energy (kcal/mol)
0: 2.4
60: 6.5
120: 3.5
180: 0.5
240: 2.8
300: 0.2

**O=[N+]([O-])c1ccc(C2=NOCC2)cc1**

C6-C7-C8-N9 angle (degrees): torsional energy (kcal/mol)
0: 0.0
60: 3.2
120: 3.2
180: 0.0
240: 3.2
300: 3.2

**C[Si](C)(C)[C@@H]1COC(=O)C1**

C1-Si2-C5-C6 angle (degrees): torsional energy (kcal/mol)
0: 2.0
60: 0.0
120: 2.0
180: 0.0
240: 2.0
300: 0.0

**COC[C@H]1C=C[C@@H](Br)C=C1**

O2-C3-C4-C5 angle (degrees): torsional energy (kcal/mol)
0: 5.9
60: 0.0
120: 3.2
180: 0.1
240: 5.9
300: 1.6

**N#CCC(=N)N**

C2-C3-C4-N5 angle (degrees): torsional energy (kcal/mol)
0: 3.0
60: 3.5
120: 0.5
180: 0.6
240: 0.5
300: 3.5